Calculated positions (Å), displacements from the relaxed shape (Å), forces (eV/Å, ±0.009) and work on the way back, half of force times distance (eV), a distorted molecule. Atoms in the order of the SMILES, hydrogens last

**C=C[C@H](O/C=C/N)C1CCC1**

26
positions, displacements, forces, work
C -0.437 1.627 -1.935 0.000 0.000 0.000 -0.001 0.003 0.004 0.000
C -0.119 1.698 -0.645 0.000 0.000 0.000 -0.014 0.021 -0.006 0.000
C 0.180 0.515 0.231 0.000 0.000 0.000 0.039 -0.039 -0.003 0.000
O 0.280 -0.697 -0.499 0.000 0.000 0.000 -0.029 0.023 0.027 0.000
C 1.464 -0.959 -1.130 0.000 0.000 0.000 0.010 -0.009 -0.007 0.000
C 2.502 -0.136 -1.294 0.000 0.000 0.000 0.004 0.003 -0.002 0.000
N 3.750 -0.552 -1.815 0.000 0.000 0.000 0.007 0.054 0.004 0.000
C -0.922 0.335 1.261 0.000 0.000 0.000 0.111 0.077 0.102 0.000
C -2.305 -0.169 0.791 0.000 0.000 0.000 0.077 -0.075 0.032 0.000
C -2.388 -0.993 2.096 0.000 0.000 0.000 -0.024 0.025 0.179 0.000
C -0.854 -0.869 2.226 0.000 0.000 0.000 1.196 0.637 3.071 0.000
H -0.458 0.677 -2.450 0.000 0.000 0.000 0.001 0.001 0.001 0.000
H -0.677 2.517 -2.498 0.000 0.000 0.000 0.006 -0.011 0.006 0.000
H -0.099 2.659 -0.140 0.000 0.000 0.000 -0.003 -0.005 -0.001 0.000
H 1.128 0.680 0.760 0.000 0.000 0.000 -0.023 -0.004 -0.003 0.000
H 1.488 -1.981 -1.487 0.000 0.000 0.000 0.003 0.001 0.000 0.000
H 2.467 0.895 -0.977 0.000 0.000 0.000 0.002 -0.005 0.000 0.000
H 4.075 0.061 -2.548 0.000 0.000 0.000 -0.005 -0.008 0.009 0.000
H 3.719 -1.495 -2.171 0.000 0.000 0.000 -0.002 -0.040 -0.010 0.000
H -1.027 1.266 1.819 0.000 0.000 0.000 -0.013 0.007 -0.004 0.000
H -2.196 -0.814 -0.078 0.000 0.000 0.000 -0.006 -0.002 -0.010 0.000
H -3.077 0.572 0.600 0.000 0.000 0.000 0.005 0.010 0.019 0.000
H -2.899 -0.439 2.883 0.000 0.000 0.000 0.002 -0.011 -0.035 0.000
H -2.811 -1.993 2.035 0.000 0.000 0.000 0.020 -0.011 0.011 0.000
H -0.348 -1.706 1.749 0.000 0.000 0.000 0.099 0.008 0.185 0.000
H -0.350 -0.668 3.413 0.084 0.033 0.198 -1.463 -0.650 -3.568 0.425

Sum of the work: 0.425 eV. Energy above the relaxed shape: 0.523 eV